Reaction energies (computed, gas phase, 298.15 K, ±0.4 to 1.1 kcal/mol):

reaction	heat of reaction (kcal/mol)
O=C(C=CC(O)C(F)F)CF + water, O = O=C(CF)C(O)CC(O)C(F)F	-11.1
COC1CCNC1 + chlorine, ClCl = COC1CNCC1Cl + hydrogen chloride, Cl	-31.2
FC(F)(F)c1cc2cccc(C(F)(F)F)c2[nH]1 + methane, C = Cc1cccc2cc(C(F)(F)F)[nH]c12 + fluoroform, FC(F)F	3.6
NC(O)(Br)CCCO + methane, C = CCC(N)(O)Br + ethanol, CCO	7.8
Fc1ccc(Cc2ccccc2)[nH]1 + nitric acid, O[N+](=O)[O-] = O=[N+]([O-])c1cc(F)[nH]c1Cc1ccccc1 + water, O	-31.9
CCC(NC(=O)c1ccccc1)C1CC1 + nitric acid, O[N+](=O)[O-] = CCC(NC(=O)c1ccccc1[N+](=O)[O-])C1CC1 + water, O	-25.5
CSC1CC(=O)N(c2ccccc2)C1 + chlorine, ClCl = CSC1CC(=O)N(c2ccc(Cl)cc2)C1 + hydrogen chloride, Cl	-29.2
C=Cc1cccc(C(C)C)c1 + chlorine, ClCl = C=Cc1cccc(C(C)CCl)c1 + hydrogen chloride, Cl	-28.9
c1cnc2[nH]cnc2n1 + chlorine, ClCl = Clc1nc2nccnc2[nH]1 + hydrogen chloride, Cl	-27.7
CC(=O)C=COc1ccccc1 + methane, C = C=COc1ccccc1 + acetone, CC(C)=O	6.4
NC1CCCC(C(=O)CC(=O)O)C1NC(=O)c1ccoc1 + methylamine, CN = CN=C(CC(=O)O)C1CCCC(N)C1NC(=O)c1ccoc1 + water, O	-2.8
COC(C)=NO + hydrogen, [H][H] = COC(C)NO	-9.4